**Effects of one substituent, computed (isolated molecules, 298.15 K, ±2 kJ/mol)**

Bond dissociation enthalpy:

substituent: molecule, product, bond dissociation enthalpy (kJ/mol)
acetamido: CC(=O)Nc1ccccc1C(N)=O, CC(=O)Nc1ccc[c]c1C(N)=O + [H], 459
amino: NC(=O)c1ccccc1N, NC(=O)c1[c]cccc1N + [H], 460
H: NC(=O)c1ccccc1 (carbamoylbenzene), NC(=O)c1[c]cccc1 + [H], 463
methyl: Cc1ccccc1C(N)=O, Cc1ccc[c]c1C(N)=O + [H], 464
ethyl: CCc1ccccc1C(N)=O, CCc1ccc[c]c1C(N)=O + [H], 465
hydroxymethyl: NC(=O)c1ccccc1CO, NC(=O)c1[c]cccc1CO + [H], 466
cyclopropyl: NC(=O)c1ccccc1C1CC1, NC(=O)c1[c]cccc1C1CC1 + [H], 466
isopropyl: CC(C)c1ccccc1C(N)=O, CC(C)c1ccc[c]c1C(N)=O + [H], 466
acetyl: CC(=O)c1ccccc1C(N)=O, CC(=O)c1ccc[c]c1C(N)=O + [H], 466
formyl: NC(=O)c1ccccc1C=O, NC(=O)c1[c]cccc1C=O + [H], 467
vinyl: C=Cc1ccccc1C(N)=O, C=Cc1ccc[c]c1C(N)=O + [H], 467
tert-butyl: CC(C)(C)c1ccccc1C(N)=O, CC(C)(C)c1ccc[c]c1C(N)=O + [H], 468
benzyl: NC(=O)c1ccccc1Cc1ccccc1, NC(=O)c1[c]cccc1Cc1ccccc1 + [H], 469
carbamoyl: NC(=O)c1ccccc1C(N)=O, NC(=O)c1[c]cccc1C(N)=O + [H], 469
methoxycarbonyl: COC(=O)c1ccccc1C(N)=O, COC(=O)c1ccc[c]c1C(N)=O + [H], 472
trifluoromethyl: NC(=O)c1ccccc1C(F)(F)F, NC(=O)c1[c]cccc1C(F)(F)F + [H], 473
phenyl: NC(=O)c1ccccc1-c1ccccc1, NC(=O)c1[c]cccc1-c1ccccc1 + [H], 478
dimethylamino: CN(C)c1ccccc1C(N)=O, CN(C)c1ccc[c]c1C(N)=O + [H], 480
ethynyl: C#Cc1ccccc1C(N)=O, C#Cc1ccc[c]c1C(N)=O + [H], 481
nitro: NC(=O)c1ccccc1[N+](=O)[O-], NC(=O)c1[c]cccc1[N+](=O)[O-] + [H], 482

Deprotonation enthalpy:

substituent: molecule, product, deprotonation enthalpy (kJ/mol)
carboxy: CSCS(=O)(=O)NCC(=O)O, CS[CH-]S(=O)(=O)NCC(=O)O, 1434
carbamoyl: CSCS(=O)(=O)NCC(N)=O, CS[CH-]S(=O)(=O)NCC(N)=O, 1445
nitro: CSCS(=O)(=O)NC[N+](=O)[O-], CS[CH-]S(=O)(=O)NC[N+](=O)[O-], 1446
hydroxy: CSCS(=O)(=O)NCO, CS[CH-]S(=O)(=O)NCO, 1465
acetyl: CSCS(=O)(=O)NCC(C)=O, CS[CH-]S(=O)(=O)NCC(C)=O, 1467
mercapto: CSCS(=O)(=O)NCS, CS[CH-]S(=O)(=O)NCS, 1469
hydroxymethyl: CSCS(=O)(=O)NCCO, CS[CH-]S(=O)(=O)NCCO, 1469
methylthio: CSCNS(=O)(=O)CSC, CS[CH-]S(=O)(=O)NCSC, 1472
methoxycarbonyl: COC(=O)CNS(=O)(=O)CSC, COC(=O)CNS(=O)(=O)[CH-]SC, 1473
ethynyl: C#CCNS(=O)(=O)CSC, C#CCNS(=O)(=O)[CH-]SC, 1477
phenyl: CSCS(=O)(=O)NCc1ccccc1, CS[CH-]S(=O)(=O)NCc1ccccc1, 1478
acetoxy: CSCS(=O)(=O)NCOC(C)=O, CS[CH-]S(=O)(=O)NCOC(C)=O, 1479
methoxy: COCNS(=O)(=O)CSC, COCNS(=O)(=O)[CH-]SC, 1482
fluoro: CSCS(=O)(=O)NCF, CS[CH-]S(=O)(=O)NCF, 1483
tert-butyl: CSCS(=O)(=O)NCC(C)(C)C, CS[CH-]S(=O)(=O)NCC(C)(C)C, 1487
isopropyl: CSCS(=O)(=O)NCC(C)C, CS[CH-]S(=O)(=O)NCC(C)C, 1488
H: CNS(=O)(=O)CSC, CNS(=O)(=O)[CH-]SC, 1488
benzyl: CSCS(=O)(=O)NCCc1ccccc1, CS[CH-]S(=O)(=O)NCCc1ccccc1, 1489
methyl: CCNS(=O)(=O)CSC, CCNS(=O)(=O)[CH-]SC, 1490
ethyl: CCCNS(=O)(=O)CSC, CCCNS(=O)(=O)[CH-]SC, 1490

substituent: molecule, product, deprotonation enthalpy (kJ/mol)
nitro: CNC(=O)NC[N+](=O)[O-], CNC(=O)[N-]C[N+](=O)[O-], 1443
carbamoyl: CNC(=O)NCC(N)=O, CNC(=O)[N-]CC(N)=O, 1461
trifluoromethyl: CNC(=O)NCC(F)(F)F, CNC(=O)[N-]CC(F)(F)F, 1463
hydroxymethyl: CNC(=O)NCCO, CNC(=O)[N-]CCO, 1475
formyl: CNC(=O)NCC=O, CNC(=O)[N-]CC=O, 1476
acetamido: CNC(=O)NCNC(C)=O, CNC(=O)[N-]CNC(C)=O, 1476
acetyl: CNC(=O)NCC(C)=O, CNC(=O)[N-]CC(C)=O, 1478
fluoro: CNC(=O)NCF, CNC(=O)[N-]CF, 1482
hydroxy: CNC(=O)NCO, CNC(=O)[N-]CO, 1489
phenyl: CNC(=O)NCc1ccccc1, CNC(=O)[N-]Cc1ccccc1, 1493
methoxycarbonyl: CNC(=O)NCC(=O)OC, CNC(=O)[N-]CC(=O)OC, 1494
dimethylamino: CNC(=O)NCN(C)C, CNC(=O)[N-]CN(C)C, 1499
aminomethyl: CNC(=O)NCCN, CNC(=O)[N-]CCN, 1500
vinyl: C=CCNC(=O)NC, C=CC[N-]C(=O)NC, 1503
tert-butyl: CNC(=O)NCC(C)(C)C, CNC(=O)[N-]CC(C)(C)C, 1503
cyclopropyl: CNC(=O)NCC1CC1, CNC(=O)[N-]CC1CC1, 1506
isopropyl: CNC(=O)NCC(C)C, CNC(=O)[N-]CC(C)C, 1508
ethyl: CCCNC(=O)NC, CCC[N-]C(=O)NC, 1513
methyl: CCNC(=O)NC, CC[N-]C(=O)NC, 1514
H: CNC(=O)NC, C[N-]C(=O)NC, 1518